# Conformers (computed, gas phase, atoms numbered as in the SMILES, hydrogens last, from a machine-learned potential, ±0.4 kJ/mol)

## CSC/N=C\CC(C)(C)C

conformer: shape | energy above the lowest (kJ/mol)
1: C1-S2-C3-N4 64°; S2-C3-N4-C5 124°; N4-C5-C6-C7 -102°; C5-C6-C7-C8 -55° | 0.00
2: C1-S2-C3-N4 61°; S2-C3-N4-C5 85°; N4-C5-C6-C7 110°; C5-C6-C7-C8 -64° | 0.31
3: C1-S2-C3-N4 -61°; S2-C3-N4-C5 -83°; N4-C5-C6-C7 136°; C5-C6-C7-C8 -176° | 0.87
4: C1-S2-C3-N4 68°; S2-C3-N4-C5 -113°; N4-C5-C6-C7 -102°; C5-C6-C7-C8 65° | 2.23

## C#CCc1nccc(-c2ccc([N+](=O)[O-])cc2)n1

1: C2-C3-C4-N5 -103°; C7-C8-C9-C10 157°; C11-C12-N13-O14 2° | 0.00
2: C2-C3-C4-N5 -98°; C7-C8-C9-C10 -24°; C11-C12-N13-O14 -3° | 0.06
3: C2-C3-C4-N5 123°; C7-C8-C9-C10 23°; C11-C12-N13-O14 -177° | 0.17
4: C2-C3-C4-N5 -86°; C7-C8-C9-C10 158°; C11-C12-N13-O14 -1° | 0.31
5: C2-C3-C4-N5 99°; C7-C8-C9-C10 158°; C11-C12-N13-O14 0° | 0.81

## CNc1ncc(SC#Cc2nc(CO)no2)c([Si](C)(C)C)c1O

1: C1-N2-C3-N4 -5°; C5-C6-S7-C8 -110°; N11-C12-C13-O14 -50°; C12-C13-O14-H31 51°; C6-C17-Si18-C19 -110° | 0.00
2: C1-N2-C3-N4 -4°; C5-C6-S7-C8 111°; N11-C12-C13-O14 50°; C12-C13-O14-H31 -51°; C6-C17-Si18-C19 -6° | 1.74
3: C1-N2-C3-N4 -4°; C5-C6-S7-C8 -85°; N11-C12-C13-O14 -48°; C12-C13-O14-H31 50°; C6-C17-Si18-C19 178° | 4.57
4: C1-N2-C3-N4 4°; C5-C6-S7-C8 -112°; N11-C12-C13-O14 173°; C12-C13-O14-H31 32°; C6-C17-Si18-C19 -114° | 4.60
5: C1-N2-C3-N4 -4°; C5-C6-S7-C8 -82°; N11-C12-C13-O14 174°; C12-C13-O14-H31 27°; C6-C17-Si18-C19 177°; hydrogen bond O14-H···N15 2.25 Å | 7.20

## CC(C)(C)/C(CCC(=O)O)=N/O

1: C1-C2-C5-C6 -66°; C2-C5-C6-C7 -106°; C5-C6-C7-C8 179°; C6-C7-C8-O9 -3°; C7-C8-O10-H26 180° | 0.00
2: C1-C2-C5-C6 -66°; C2-C5-C6-C7 -106°; C5-C6-C7-C8 177°; C6-C7-C8-O9 -128°; C7-C8-O10-H26 179° | 5.08

## CC(C)(C)/C(CCC(=O)O)=N\O

1: C1-C2-C5-C6 0°; C2-C5-C6-C7 -175°; C5-C6-C7-C8 68°; C6-C7-C8-O9 26°; C7-C8-O10-H26 -178° | 0.00
2: C1-C2-C5-C6 -120°; C2-C5-C6-C7 -179°; C5-C6-C7-C8 179°; C6-C7-C8-O9 0°; C7-C8-O10-H26 -180° | 2.36
3: C1-C2-C5-C6 119°; C2-C5-C6-C7 -178°; C5-C6-C7-C8 63°; C6-C7-C8-O9 -150°; C7-C8-O10-H26 178° | 4.05
4: C1-C2-C5-C6 -7°; C2-C5-C6-C7 -84°; C5-C6-C7-C8 176°; C6-C7-C8-O9 -10°; C7-C8-O10-H26 179° | 7.19

## CC(=O)c1ccnc(C)n1

1: C1-C2-C4-C5 180° | 0.00
2: C1-C2-C4-C5 0° | 22.68